Computed isomers of C14H28BN2O6P (isolated molecules, 298.15 K, ±0.015 eV):

isomer	enthalpy above the lowest of these (eV)
CC(C)[C@@H](C[C@@H]1C[C@](OC/C=N\O)(C(N)=O)[C@@H]1P(C)C)OB(O)O	0.157
CC(C)[C@@H](C[C@@H]1C[C@@](OC/C=N/O)(C(N)=O)[C@H]1P(C)C)OB(O)O	0.101
CC(C)[C@@H](C[C@@H]1C[C@@](OC/C=N\O)(C(N)=O)[C@H]1P(C)C)OB(O)O	0.019
CC(C)[C@@H](C[C@@H]1C[C@@](OC/C=N/O)(C(N)=O)[C@@H]1P(C)C)OB(O)O	0.000